Computed proton affinities (isolated molecules, 298.15 K, ±0.5 kcal/mol):

**CC(=O)COCS(C)=O**

ion formed: atom; proton affinity (kcal/mol)
CC(=O)COCS(C)=[OH+]: O; 223.5

**CC(=O)NCOCBr**

CC(=[OH+])NCOCBr: O; 210.7

**CC(=O)NCOCC#N**

CC(=[OH+])NCOCC#N: O; 208.2
CC(=O)NCOCC#[NH+]: N; 193.8

**CC(=O)NCOCCN**

CC(=O)NCOCC[NH3+]: N; 237.5
CC(=[OH+])NCOCCN: O; 224.8

**CC(=O)NCOCCO**

CC(=[OH+])NCOCCO: O; 220.7

**CC(=O)NCOCF**

CC(=[OH+])NCOCF: O; 211.3

**CC(=O)NCOCN**

CC(=O)NCOC[NH3+]: N; 229.0
CC(=[OH+])NCOCN: O; 217.3

**CC(=O)OCOCBr**

CC(=[OH+])OCOCBr: O; 196.4
CC(=O)[OH+]COCBr: O; 178.3

**CC(=O)OCOCC#N**

CC(=[OH+])OCOCC#N: O; 195.1
CC(=O)OCOCC#[NH+]: N; 190.1
CC(=O)[OH+]COCC#N: O; 177.9

**CC(=O)OCOCC=O**

CC(=[OH+])OCOCC=O: O; 207.2
CC(=O)[OH+]COCC=O: O; 195.2
CC(=O)OC[OH+]CC=O: O; 193.2

**CC(=O)OCOCCN**

CC(=O)OCOCC[NH3+]: N; 228.7

**CC(=O)OCOCCO**

CC(=[OH+])OCOCCO: O; 209.2
CC(=O)OC[OH+]CCO: O; 200.3
CC(=O)[OH+]COCCO: O; 198.2